# Calculated conformers (gas phase, atoms numbered as in the SMILES, hydrogens last, machine-learned potential, ±0.1 kcal/mol)

## CC(C)[C@@H]1CCC[C@@H]2C[C@H](OC(=O)C3CC3)CCC[C@H]2N1

| conformer | shape | ΔE (kcal/mol) |
| --- | --- | --- |
| 1 | C1-C2-C4-C5 58°; C9-C10-O11-C12 153°; C10-O11-C12-O13 -1°; O11-C12-C14-C15 -147° | 0.00 |
| 2 | C1-C2-C4-C5 -56°; C9-C10-O11-C12 154°; C10-O11-C12-O13 -3°; O11-C12-C14-C15 31° | 0.97 |
| 3 | C1-C2-C4-C5 54°; C9-C10-O11-C12 81°; C10-O11-C12-O13 1°; O11-C12-C14-C15 147° | 2.33 |
| 4 | C1-C2-C4-C5 -173°; C9-C10-O11-C12 156°; C10-O11-C12-O13 -2°; O11-C12-C14-C15 150° | 3.53 |
| 5 | C1-C2-C4-C5 -172°; C9-C10-O11-C12 152°; C10-O11-C12-O13 -2°; O11-C12-C14-C15 30° | 3.74 |

## N#C[C@@H]1CCC[C@@H](N)N1

| conformer | shape | ΔE (kcal/mol) |
| --- | --- | --- |
| 1 | C6-C7-N8-H18 -172°; C2 on C3 axial; N8 on C7 equatorial | 0.00 |
| 2 | C6-C7-N8-H18 50°; C2 on C3 axial; N8 on C7 equatorial | 0.02 |
| 3 | C6-C7-N8-H18 -174°; C2 on C3 axial; N8 on C7 equatorial | 1.93 |
| 4 | C6-C7-N8-H18 -50°; C2 on C3 equatorial; N8 on C7 axial | 2.30 |
| 5 | C6-C7-N8-H18 -179°; C2 on C3 equatorial; N8 on C7 axial | 3.05 |

## N#C[C@@H]1CCC[C@H](N)N1

| conformer | shape | ΔE (kcal/mol) |
| --- | --- | --- |
| 1 | C6-C7-N8-H18 174°; C2 on C3 equatorial; N8 on C7 equatorial | 0.00 |
| 2 | C6-C7-N8-H18 -54°; C2 on C3 equatorial; N8 on C7 equatorial | 0.20 |
| 3 | C6-C7-N8-H18 -56°; C2 on C3 equatorial; N8 on C7 equatorial | 0.84 |
| 4 | C6-C7-N8-H18 -173°; C2 on C3 axial; N8 on C7 axial | 2.68 |
| 5 | C6-C7-N8-H18 44°; C2 on C3 equatorial; N8 on C7 equatorial | 3.18 |

## CS(=O)(=O)C/C=C\C(=O)CCO

| conformer | shape | ΔE (kcal/mol) |
| --- | --- | --- |
| 1 | C1-S2-C5-C6 -68°; S2-C5-C6-C7 107°; C6-C7-C8-O9 -15°; C7-C8-C10-C11 178°; C8-C10-C11-O12 64°; hydrogen bond O12-H···O9 2.20 Å | 0.00 |
| 2 | C1-S2-C5-C6 -177°; S2-C5-C6-C7 95°; C6-C7-C8-O9 31°; C7-C8-C10-C11 67°; C8-C10-C11-O12 67°; hydrogen bond O12-H···O4 1.93 Å | 0.72 |
| 3 | C1-S2-C5-C6 60°; S2-C5-C6-C7 90°; C6-C7-C8-O9 32°; C7-C8-C10-C11 86°; C8-C10-C11-O12 -65°; hydrogen bond O12-H···O3 1.92 Å | 1.08 |
| 4 | C1-S2-C5-C6 -69°; S2-C5-C6-C7 108°; C6-C7-C8-O9 -19°; C7-C8-C10-C11 179°; C8-C10-C11-O12 179° | 2.10 |
| 5 | C1-S2-C5-C6 -179°; S2-C5-C6-C7 171°; C6-C7-C8-O9 5°; C7-C8-C10-C11 -176°; C8-C10-C11-O12 -63°; hydrogen bond O12-H···O9 2.16 Å | 2.15 |

## CN(/C=C/C=O)Cc1ccc([N+](=O)[O-])cc1

| conformer | shape | ΔE (kcal/mol) |
| --- | --- | --- |
| 1 | C1-N2-C3-C4 4°; C3-C4-C5-O6 180°; C1-N2-C7-C8 65°; N2-C7-C8-C9 34°; C10-C11-N12-O13 1° | 0.00 |
| 2 | C1-N2-C3-C4 4°; C3-C4-C5-O6 179°; C1-N2-C7-C8 62°; N2-C7-C8-C9 49°; C10-C11-N12-O13 -178° | 0.14 |
| 3 | C1-N2-C3-C4 -170°; C3-C4-C5-O6 -180°; C1-N2-C7-C8 71°; N2-C7-C8-C9 -129°; C10-C11-N12-O13 -1° | 0.71 |
| 4 | C1-N2-C3-C4 -3°; C3-C4-C5-O6 2°; C1-N2-C7-C8 -66°; N2-C7-C8-C9 149°; C10-C11-N12-O13 -178° | 0.82 |

## COC/C=N/CSC

| conformer | shape | ΔE (kcal/mol) |
| --- | --- | --- |
| 1 | C1-O2-C3-C4 -72°; O2-C3-C4-N5 126°; C4-N5-C6-S7 113°; N5-C6-S7-C8 67° | 0.00 |
| 2 | C1-O2-C3-C4 -70°; O2-C3-C4-N5 133°; C4-N5-C6-S7 116°; N5-C6-S7-C8 67° | 0.06 |
| 3 | C1-O2-C3-C4 177°; O2-C3-C4-N5 144°; C4-N5-C6-S7 -114°; N5-C6-S7-C8 -66° | 0.21 |
| 4 | C1-O2-C3-C4 71°; O2-C3-C4-N5 -134°; C4-N5-C6-S7 113°; N5-C6-S7-C8 66° | 0.27 |
| 5 | C1-O2-C3-C4 -179°; O2-C3-C4-N5 -145°; C4-N5-C6-S7 -118°; N5-C6-S7-C8 -66° | 0.44 |